## Calculated vibrations (isolated molecules, harmonic)

### CS(=O)(=O)[C@@H]1CCC[C@H]2OCC[C@@H]2CC1, C11H20O3S

Harmonic vibrations (cm^-1): 46, 50, 102, 112, 167, 190, 201, 214, 229, 251, 264, 304, 320, 333, 360, 422, 439, 451, 478, 488, 527, 556, 584, 670, 678, 766, 789, 811, 852, 869, 899, 927, 944, 964, 965, 968, 980, 999, 1019, 1034, 1066, 1103, 1110, 1124, 1135, 1141, 1151, 1167, 1180, 1205, 1232, 1244, 1262, 1270, 1291, 1304, 1313, 1332, 1345, 1350, 1352, 1356, 1362, 1377, 1385, 1392, 1396, 1403, 1411, 1416, 1462, 1464, 1487, 1490, 1494, 1497, 1514, 1519, 1530, 2995, 3008, 3023, 3024, 3030, 3038, 3043, 3050, 3053, 3061, 3063, 3072, 3079, 3084, 3098, 3104, 3111, 3117, 3167, 3177
Zero-point energy: 193.4 kcal/mol
Entropy at 298.15 K (vibrations below 60 cm^-1 counted as 60): 497.0 J/(mol K)
Rotational constants (GHz): 1.272, 0.292, 0.265

### CS(=O)(=O)[C@@H]1CCCC[C@H](S)C1, C8H16O2S2

Harmonic vibrations (cm^-1): 55, 62, 107, 135, 169, 199, 212, 237, 242, 272, 279, 312, 329, 366, 407, 426, 451, 472, 521, 532, 693, 760, 766, 816, 840, 870, 898, 923, 940, 968, 971, 978, 1033, 1045, 1058, 1106, 1133, 1156, 1164, 1201, 1217, 1234, 1255, 1280, 1305, 1320, 1346, 1350, 1355, 1370, 1379, 1385, 1395, 1405, 1408, 1462, 1464, 1486, 1491, 1496, 1500, 1513, 2700, 3016, 3025, 3032, 3034, 3041, 3050, 3052, 3065, 3075, 3080, 3082, 3098, 3108, 3167, 3179
Zero-point energy: 149.1 kcal/mol
Entropy at 298.15 K (vibrations below 60 cm^-1 counted as 60): 474.3 J/(mol K)
Rotational constants (GHz): 1.050, 0.477, 0.368

### CS(=O)(=O)[C@@H]1CCCC[C@@H]1NC(=O)N[C@]1(N)[C@@H]2CCC[C@H]2[C@@H]1S, C15H27N3O3S2

Harmonic vibrations (cm^-1): 22, 32, 44, 61, 85, 97, 115, 127, 131, 138, 156, 165, 178, 196, 218, 222, 237, 248, 258, 263, 282, 297, 310, 324, 332, 357, 381, 393, 414, 439, 476, 480, 506, 516, 521, 568, 582, 607, 628, 642, 646, 742, 750, 758, 778, 787, 802, 829, 832, 852, 871, 880, 890, 910, 918, 930, 936, 957, 964, 978, 983, 991, 1008, 1017, 1027, 1036, 1049, 1066, 1079, 1101, 1119, 1131, 1156, 1162, 1169, 1175, 1178, 1199, 1206, 1226, 1234, 1243, 1250, 1260, 1263, 1275, 1283, 1294, 1301, 1310, 1313, 1321, 1330, 1333, 1344, 1357, 1358, 1365, 1371, 1384, 1395, 1399, 1415, 1430, 1460, 1482, 1484, 1489, 1496, 1503, 1504, 1509, 1515, 1517, 1552, 1659, 1738, 2694, 3011, 3022, 3027, 3033, 3033, 3036, 3046, 3049, 3056, 3063, 3071, 3085, 3088, 3098, 3100, 3107, 3107, 3108, 3116, 3129, 3157, 3165, 3477, 3537, 3557, 3625
Zero-point energy: 268.0 kcal/mol
Entropy at 298.15 K (vibrations below 60 cm^-1 counted as 60): 665.8 J/(mol K)
Rotational constants (GHz): 0.378, 0.130, 0.125

### CS(=O)(=O)[C@@H]1CCCC[C@@H]1NC(=O)N[C@]1(N)[C@H](S)[C@H]2CCC[C@@H]21, C15H27N3O3S2

Harmonic vibrations (cm^-1): 25, 37, 48, 63, 78, 102, 114, 119, 129, 142, 149, 168, 184, 198, 214, 225, 238, 244, 252, 263, 282, 301, 308, 325, 339, 361, 382, 397, 408, 455, 475, 483, 507, 515, 526, 538, 589, 593, 626, 641, 654, 746, 754, 761, 777, 782, 806, 826, 831, 852, 866, 881, 892, 912, 919, 925, 935, 962, 972, 980, 987, 991, 999, 1016, 1030, 1049, 1051, 1072, 1088, 1099, 1105, 1127, 1152, 1159, 1167, 1175, 1182, 1192, 1205, 1217, 1228, 1248, 1251, 1262, 1264, 1275, 1277, 1298, 1303, 1309, 1318, 1321, 1332, 1345, 1355, 1358, 1361, 1369, 1371, 1384, 1396, 1400, 1419, 1427, 1460, 1478, 1484, 1490, 1496, 1500, 1504, 1508, 1514, 1520, 1558, 1651, 1738, 2697, 2990, 3021, 3023, 3027, 3033, 3036, 3046, 3050, 3053, 3063, 3072, 3084, 3086, 3089, 3096, 3100, 3106, 3106, 3116, 3131, 3156, 3163, 3486, 3551, 3574, 3620
Zero-point energy: 268.0 kcal/mol
Entropy at 298.15 K (vibrations below 60 cm^-1 counted as 60): 665.5 J/(mol K)
Rotational constants (GHz): 0.344, 0.154, 0.129

### CS(=O)(=O)[C@@H]1CCCC[C@@H]1OC(=O)[C@@]1(O)C[C@@H](OC(F)(F)F)CN1, C13H20F3NO6S

Harmonic vibrations (cm^-1): 16, 24, 37, 49, 57, 65, 77, 92, 113, 122, 151, 168, 183, 192, 202, 236, 239, 275, 286, 300, 318, 324, 342, 373, 387, 397, 428, 434, 452, 471, 487, 491, 503, 522, 524, 572, 595, 631, 648, 660, 685, 720, 767, 784, 804, 830, 836, 849, 861, 874, 896, 904, 916, 930, 948, 964, 974, 979, 988, 1028, 1034, 1050, 1059, 1086, 1094, 1096, 1117, 1126, 1130, 1163, 1180, 1186, 1188, 1214, 1224, 1248, 1258, 1268, 1284, 1291, 1305, 1308, 1324, 1331, 1335, 1349, 1361, 1369, 1369, 1372, 1382, 1393, 1398, 1411, 1423, 1446, 1453, 1465, 1473, 1477, 1490, 1496, 1499, 1511, 1514, 1776, 3006, 3024, 3035, 3039, 3043, 3056, 3074, 3087, 3092, 3096, 3110, 3111, 3120, 3122, 3122, 3170, 3175, 3204, 3556, 3719
Zero-point energy: 219.1 kcal/mol
Entropy at 298.15 K (vibrations below 60 cm^-1 counted as 60): 665.3 J/(mol K)
Rotational constants (GHz): 0.265, 0.202, 0.158

### CS(=O)(=O)[C@@H]1CCCC[C@@H]1OC(=O)[C@]1(O)C[C@@H](OC(F)(F)F)CN1, C13H20F3NO6S

Harmonic vibrations (cm^-1): 11, 17, 28, 45, 65, 74, 79, 87, 114, 133, 151, 162, 199, 218, 225, 232, 253, 258, 279, 297, 315, 324, 334, 374, 388, 404, 425, 436, 456, 467, 474, 487, 502, 508, 526, 551, 573, 630, 653, 657, 690, 699, 715, 783, 796, 804, 836, 848, 872, 888, 904, 911, 920, 928, 944, 969, 983, 994, 1014, 1035, 1057, 1063, 1086, 1092, 1096, 1126, 1128, 1134, 1162, 1163, 1182, 1183, 1188, 1202, 1223, 1244, 1258, 1276, 1283, 1298, 1308, 1309, 1328, 1330, 1342, 1359, 1362, 1363, 1369, 1373, 1377, 1388, 1398, 1410, 1425, 1451, 1463, 1466, 1481, 1488, 1490, 1494, 1498, 1508, 1536, 1788, 3013, 3027, 3033, 3035, 3043, 3045, 3048, 3080, 3090, 3092, 3095, 3103, 3107, 3113, 3123, 3144, 3154, 3165, 3566, 3719
Zero-point energy: 219.1 kcal/mol
Entropy at 298.15 K (vibrations below 60 cm^-1 counted as 60): 663.4 J/(mol K)
Rotational constants (GHz): 0.276, 0.162, 0.142